**Computed isomers (isolated molecules, 298.15 K)**

C7H13NO4 (±0.5 kcal/mol):

isomer: enthalpy above the lowest of these (kcal/mol)
- CC(=O)OC[C@@H](CN)OC(C)=O: 8.1
- CC(=O)O[C@@H](O)CC(=O)CCN: 12.4
- C[C@@H](CN)OC(=O)CCC(=O)O: 0.0
- CC(=O)OCC(=O)O[C@@H](C)CN: 11.8

C9H17NO2 (±0.2 kcal/mol):

- CN(C)[C@@H]1C[C@@H](CO)CCC1=O: 0.0
- CN(C)[C@@H]1C[C@H](CO)CCC1=O: 0.7

C4H10ClNOS (±0.18 kcal/mol):

- C[S@@](=O)[C@H](Cl)CCN: 1.3
- C[S@@](=O)[C@@H](Cl)CCN: 0.0

C10H17NO3 (±0.2 kcal/mol):

- COC(=O)[C@@H]1CC[C@]1(/C=N/O)C(C)C: 0.0
- COC(=O)[C@@H]1CC[C@@]1(/C=N/O)C(C)C: 0.1
- COC(=O)[C@@H]1CC[C@@]1(/C=N\O)C(C)C: 2.1
- COC(=O)[C@@H]1CC[C@]1(/C=N\O)C(C)C: 2.3

C15H19BrClN3O3S (±0.3 kcal/mol):

- COc1c(Br)cc([C@@](S)(Cl)[C@H](NC#CC(N)=O)C(C)C)cc1NO: 1.3
- COc1c(Br)cc([C@@](S)(Cl)[C@@H](NC#CC(N)=O)C(C)C)cc1NO: 0.0

C6H10OS (±0.4 kcal/mol):

- CC#CCSCCO: 24.0
- C#CCSCCOC: 39.1
- C=C(C)CSCC=O: 0.0
- C#CCCSCOC: 37.5
- O=CCSCC1CC1: 10.1
- C#CCCSCCO: 27.5

C11H16O3 (±0.2 kcal/mol):

- C=C(CO/C=C\CC(=O)O)C1CCC1: 0.0
- C=C(CO/C=C/CC(=O)O)C1CCC1: 0.8

C6H8N2O (±0.19 kcal/mol):

- N#C[C@@H]1CC[C@H]1C(N)=O: 0.0
- N#C[C@@H]1CC[C@@H]1C(N)=O: 1.4